Calculated dissociation curves (isolated molecules, molecules kept rigid in the shapes that they have in contact, zero with the same shapes far apart, ±0.1 kcal/mol)

O=C(F)CCl and toluene, Cc1ccccc1, C···C

distance (Å)	interaction energy (kcal/mol)
2.97	-3.3
3.17	-5.9
3.37	-6.5
3.57	-6.1
3.77	-5.4
4.07	-4.2
4.37	-3.2
4.87	-2.0
5.37	-1.3
6.37	-0.6
7.37	-0.3
9.37	-0.1

O=CC[C@@H](O)Cl and N-methylacetamide, CNC(C)=O, H···O

distance (Å)	interaction energy (kcal/mol)
1.32	-5.5
1.52	-13.0
1.72	-14.5
1.92	-13.7
2.12	-12.0
2.42	-9.4
2.72	-7.2
3.22	-4.6
3.72	-3.0
4.72	-1.4
5.72	-0.8
7.72	-0.3

C/C=C/C1CC1 and hydrogen fluoride, F, C···H

distance (Å)	interaction energy (kcal/mol)
1.79	-2.6
1.99	-5.2
2.19	-5.8
2.39	-5.5
2.59	-4.8
2.89	-3.6
3.19	-2.6
3.69	-1.5
4.19	-0.9
5.19	-0.4
6.19	-0.2
8.19	-0.1